Geometry and vibrations (calculated, gas phase, Å, at the energy minimum):

**NC[P@@H]C1CC1, C4H10NP**

Frequencies (harmonic, cm-1): 63, 115, 145, 239, 287, 298, 397, 649, 662, 743, 787, 815, 847, 870, 920, 945, 964, 1058, 1072, 1080, 1085, 1141, 1155, 1203, 1220, 1287, 1318, 1366, 1473, 1485, 1508, 1653, 2371, 2990, 3073, 3141, 3145, 3184, 3228, 3240, 3495, 3582
Zero-point energy: 360.7 kJ/mol
Entropy at 298.15 K (vibrations below 60 cm^-1 counted as 60): 359.9 J/(mol K)
Rotational constants (GHz): 5.501, 1.686, 1.516

16
C4H10NP
N -1.431 1.862 -0.202
C -0.760 1.444 1.027
P 0.862 0.611 0.739
C 0.390 -0.634 -0.488
C 1.381 -1.728 -0.796
C 0.165 -2.040 0.018
H -0.877 2.563 -0.675
H -2.324 2.286 0.010
H -1.390 0.714 1.538
H -0.572 2.257 1.738
H 1.377 1.592 -0.145
H -0.249 -0.311 -1.297
H 2.332 -1.704 -0.285
H 1.419 -2.085 -1.814
H 0.304 -2.220 1.074
H -0.627 -2.608 -0.445

**FC(F)C1=CCCC1, C6H8F2**

Frequencies (harmonic, cm-1): 62, 112, 162, 196, 330, 379, 547, 578, 644, 747, 822, 845, 885, 911, 926, 973, 1047, 1067, 1079, 1109, 1163, 1198, 1242, 1263, 1291, 1332, 1340, 1372, 1391, 1414, 1490, 1495, 1515, 1712, 3032, 3044, 3065, 3088, 3099, 3105, 3123, 3193
Zero-point energy: 343.2 kJ/mol
Entropy at 298.15 K (vibrations below 60 cm^-1 counted as 60): 361.1 J/(mol K)
Rotational constants (GHz): 4.223, 1.272, 1.214

16
C6H8F2
F 1.951 1.986 -0.927
C 1.597 0.724 -1.304
F 2.700 -0.054 -1.104
C 0.463 0.238 -0.485
C -0.714 -0.149 -0.978
C -1.670 -0.540 0.114
C -0.756 -0.650 1.351
C 0.499 0.180 1.019
H 1.385 0.737 -2.372
H -0.972 -0.143 -2.029
H -2.195 -1.470 -0.100
H -2.433 0.234 0.236
H -1.247 -0.319 2.263
H -0.469 -1.691 1.489
H 0.446 1.191 1.430
H 1.414 -0.273 1.397

**O=C(Nc1ccc(C(F)F)c2ncnnc12)c1cnccn1, C13H8F2N6O**

Frequencies (harmonic, cm-1): 27, 32, 38, 62, 71, 100, 138, 142, 172, 179, 194, 222, 278, 303, 334, 389, 410, 431, 454, 465, 473, 516, 531, 550, 596, 627, 644, 672, 693, 726, 726, 774, 790, 795, 812, 853, 881, 885, 900, 920, 970, 979, 995, 1001, 1018, 1038, 1042, 1066, 1091, 1095, 1143, 1151, 1160, 1193, 1202, 1220, 1281, 1300, 1314, 1318, 1334, 1376, 1397, 1414, 1431, 1446, 1470, 1504, 1530, 1546, 1579, 1584, 1626, 1641, 1655, 1750, 3134, 3186, 3202, 3208, 3210, 3214, 3255, 3512
Zero-point energy: 547.8 kJ/mol
Entropy at 298.15 K (vibrations below 60 cm^-1 counted as 60): 560.7 J/(mol K)
Rotational constants (GHz): 0.676, 0.134, 0.113

30
C13H8F2N6O
O -1.618 2.034 1.175
C -1.796 1.101 0.415
N -0.835 0.235 -0.012
C 0.507 0.245 0.326
C 1.117 1.146 1.168
C 2.503 1.044 1.430
C 3.293 0.070 0.876
C 4.767 -0.007 1.133
F 5.073 0.625 2.296
F 5.447 0.639 0.146
C 2.688 -0.872 0.011
N 3.410 -1.864 -0.557
C 2.734 -2.671 -1.340
N 1.408 -2.616 -1.635
N 0.702 -1.669 -1.087
C 1.307 -0.785 -0.263
C -3.152 0.800 -0.151
C -4.236 1.600 0.202
N -5.459 1.369 -0.274
C -5.578 0.332 -1.104
C -4.494 -0.467 -1.458
N -3.274 -0.236 -0.982
H -1.136 -0.495 -0.649
H 0.536 1.929 1.625
H 2.953 1.762 2.100
H 5.140 -1.026 1.180
H 3.267 -3.481 -1.817
H -4.098 2.431 0.877
H -6.564 0.129 -1.499
H -4.612 -1.304 -2.132

**CS[P@@H]CC(F)F, C3H7F2PS**

Frequencies (harmonic, cm-1): 42, 47, 94, 125, 153, 233, 263, 382, 454, 501, 560, 683, 724, 774, 816, 946, 980, 997, 1026, 1091, 1144, 1224, 1264, 1358, 1400, 1419, 1451, 1478, 1489, 2434, 3054, 3055, 3108, 3121, 3150, 3156
Zero-point energy: 264.4 kJ/mol
Entropy at 298.15 K (vibrations below 60 cm^-1 counted as 60): 403.7 J/(mol K)
Rotational constants (GHz): 3.359, 0.850, 0.816

14
C3H7F2PS
C 1.790 1.214 1.719
S 0.361 0.099 1.646
P -0.733 1.062 0.129
C -0.559 -0.095 -1.306
C -0.963 -1.521 -1.057
F -0.717 -2.271 -2.167
F -2.302 -1.597 -0.824
H 2.393 0.884 2.562
H 2.384 1.151 0.812
H 1.463 2.236 1.885
H -1.992 0.604 0.563
H 0.485 -0.077 -1.618
H -1.162 0.295 -2.128
H -0.446 -1.983 -0.218